# Geometry (calculated, gas phase, Å, at the energy minimum)

25
C9H11NO3S
C 4.1281 -0.0979 -0.0023
H -0.3539 1.1258 -0.4926
O 2.7183 1.1875 1.7641
H 0.1411 0.5051 1.8406
C 0.2559 -0.4575 1.3547
C -3.8864 -0.3903 -0.9397
C 1.4713 -0.6931 0.5377
H 4.8630 0.7035 -0.0261
H -3.2700 -1.8485 0.5269
H 4.3901 -0.8327 0.7541
H -1.9419 2.1470 -2.0496
H -4.2050 1.1941 -2.3599
O -0.9213 -1.0889 1.0117
S 2.5968 0.6570 0.4346
C -2.2459 1.2738 -1.4902
H 4.0302 -0.5519 -0.9844
C -3.0015 -0.9741 -0.0478
C -1.3405 0.6984 -0.5981
H 1.4126 -1.3180 -0.3434
H -4.8712 -0.8170 -1.0669
C -1.7318 -0.4265 0.1190
O 2.1853 1.4995 -0.6487
C -3.5134 0.7394 -1.6660
N 1.2698 -1.3555 1.8311
H 1.8202 -0.8791 2.5412

Structure: CS(=O)(=O)[C@H]1N[C@@H]1Oc1ccccc1

17
C3H9NO2SSi
C 1.4312 1.8621 1.1316
H -1.2011 -2.2455 0.5738
S 1.1011 0.5528 -0.0029
C -0.9650 -1.2956 0.1076
C 0.0192 -0.5050 0.8931
O 2.3243 -0.1440 -0.2579
H 1.9514 1.4578 1.9952
Si -1.1923 -1.2790 -1.7669
H 0.4696 -0.9194 1.7858
H 0.4940 2.3329 1.4150
H -1.5584 0.6397 0.3591
H -2.0105 -2.4763 -2.0516
H 0.0812 -1.3977 -2.4905
H -1.9490 -0.0841 -2.1709
N -1.3916 -0.1590 0.9685
H 2.0681 2.5663 0.6016
O 0.3278 1.0940 -1.0905

Structure: CS(=O)(=O)[C@H]1N[C@H]1[SiH3]

27
C10H10F3NO2S
C 2.6798 -0.7003 -0.1958
H 0.8414 0.9994 1.8771
C -3.5911 1.5280 0.5907
H -1.5421 1.4637 2.3554
O 2.8522 -3.2023 0.3577
C 0.5429 0.8190 -0.2406
C -1.2140 1.2962 1.3404
H 2.6180 1.4387 -0.4862
C 0.4365 -2.4340 -0.1721
H 0.1096 -3.3780 0.2592
F -4.2124 2.1689 -0.4051
H -0.0557 0.6484 -2.2882
H 3.7262 -0.6522 0.0843
N 2.2877 -0.4290 -1.5714
F -4.2290 0.3596 0.7570
O 1.7189 -1.7107 1.9856
C -2.1343 1.3204 0.2984
C -0.3857 0.8457 -1.2781
F -3.7831 2.2380 1.7059
H 0.6093 -2.5337 -1.2389
C -1.7247 1.0970 -1.0121
H 3.0934 -0.1634 -2.1241
C 1.9812 0.5618 -0.5306
S 1.9701 -2.1061 0.6301
C 0.1254 1.0488 1.0686
H -2.4468 1.1200 -1.8152
H -0.2738 -1.6440 0.0480

Structure: CS(=O)(=O)[C@H]1N[C@H]1c1ccc(C(F)(F)F)cc1